Conformers, calculated (isolated molecules, atoms numbered as in the SMILES, hydrogens last, ±0.1 kcal/mol)

**CC(=O)OC[C@H](C)OC(=O)CC1CC1**

conformer,shape,relative energy (kcal/mol)
1,C1-C2-O4-C5 -178°; C2-O4-C5-C6 83°; O4-C5-C6-C7 -175°; C5-C6-O8-C9 -157°; C6-O8-C9-O10 0°,0.00
2,C1-C2-O4-C5 -180°; C2-O4-C5-C6 -178°; O4-C5-C6-C7 -172°; C5-C6-O8-C9 -157°; C6-O8-C9-O10 0°,0.13
3,C1-C2-O4-C5 -180°; C2-O4-C5-C6 -101°; O4-C5-C6-C7 56°; C5-C6-O8-C9 -79°; C6-O8-C9-O10 1°,0.23
4,C1-C2-O4-C5 -179°; C2-O4-C5-C6 -179°; O4-C5-C6-C7 56°; C5-C6-O8-C9 -79°; C6-O8-C9-O10 -1°,0.58
5,C1-C2-O4-C5 -178°; C2-O4-C5-C6 -176°; O4-C5-C6-C7 56°; C5-C6-O8-C9 -82°; C6-O8-C9-O10 0°,0.67

**F[C@H]1CCC[C@H](c2ccccc2)N1**

conformer,shape,relative energy (kcal/mol)
1,C5-C6-C7-C8 -70°; F1 on C2 axial; C7 on C6 equatorial,0.00
2,C5-C6-C7-C8 -76°,5.70